Vibrations of CC[C@@H]1NC(=O)[C@@H]1C1CCC1, C9H15NO, computed (gas phase, harmonic)

Vibrational wavenumbers, cm⁻¹: 44, 76, 97, 123, 157, 184, 189, 251, 305, 385, 389, 416, 509, 525, 631, 718, 746, 766, 797, 816, 867, 897, 926, 940, 946, 964, 1003, 1010, 1037, 1074, 1096, 1127, 1162, 1175, 1197, 1210, 1214, 1257, 1262, 1269, 1274, 1284, 1291, 1302, 1342, 1346, 1377, 1400, 1419, 1422, 1483, 1491, 1498, 1508, 1514, 1518, 1839, 3027, 3038, 3041, 3052, 3060, 3065, 3068, 3074, 3098, 3115, 3119, 3123, 3125, 3136, 3611
Zero-point energy: 144.1 kcal/mol
Entropy at 298.15 K (vibrations below 60 cm^-1 counted as 60): 435.5 J/(mol K)
Rotational constants (GHz): 1.391, 0.978, 0.673